# Bonds broken and formed, calculated (gas phase, 298.15 K, bond dissociation enthalpies in kJ/mol, ±1.9 kJ/mol)

C#CCC=[N+]=[N-] + BrBr -> [N-]=[N+]=CCBr + C#CBr
Broken: C-C in C#CCC=[N+]=[N-] 438, Br-Br in BrBr 192
Formed: C-Br in [N-]=[N+]=CCBr 224, C-Br in C#CBr 399
ΔH = 630 - 623 = 7 kJ/mol

CCc1cc(C(C)=O)no1 + F -> CC(=O)c1cc(F)on1 + CC
Broken: C-C in CCc1cc(C(C)=O)no1 470, F-H in F 570
Formed: C-F in CC(=O)c1cc(F)on1 541, C-H in CC 423
ΔH = 1040 - 964 = 76 kJ/mol

CC(O)C(O)Cl + C -> CC(O)C(C)Cl + O
Broken: C-O in CC(O)C(O)Cl 415, C-H in C 438
Formed: C-C in CC(O)C(C)Cl 376, O-H in O 496
ΔH = 853 - 872 = -19 kJ/mol